## Calculated bond dissociation enthalpies (isolated molecules, 298.15 K, some bonds left out, ±0.018 eV)

### CC(=O)C[SiH2]F

bond  radicals formed                           bond dissociation enthalpy (eV)
F-Si  CC(=O)C[SiH2] + fluorine atom ([F])       6.723
C-H   [CH2]C(=O)C[SiH2]F + hydrogen atom ([H])  4.188
Si-H  CC(=O)C[SiH]F + hydrogen atom ([H])       4.105
C-H   CC(=O)[CH][SiH2]F + hydrogen atom ([H])   4.098
C-Si  [CH2]C(C)=O + F[SiH2]                     3.787
C-C   methyl radical ([CH3]) + O=[C]C[SiH2]F    3.698
C-C   acetyl radical (C[C]=O) + [CH2][SiH2]F    3.585

### CC(=O)NC[SiH2]S

bond  radicals formed                            bond dissociation enthalpy (eV)
N-H   CC(=O)[N]C[SiH2]S + hydrogen atom ([H])    4.461
C-H   [CH2]C(=O)NC[SiH2]S + hydrogen atom ([H])  4.272
C-N   acetyl radical (C[C]=O) + [NH]C[SiH2]S     4.063
S-Si  CC(=O)NC[SiH2] + sulfanyl radical ([SH])   3.995
C-N   CC([NH])=O + [CH2][SiH2]S                  3.956
Si-H  CC(=O)NC[SiH]S + hydrogen atom ([H])       3.912
S-H   CC(=O)NC[SiH2][S] + hydrogen atom ([H])    3.897
C-C   methyl radical ([CH3]) + O=[C]NC[SiH2]S    3.857
C-H   CC(=O)N[CH][SiH2]S + hydrogen atom ([H])   3.784
C-Si  [CH2]NC(C)=O + [SiH2]S                     3.392

### CC(=O)[SiH2]CS

bond  radicals formed                              bond dissociation enthalpy (eV)
C-H   [CH2]C(=O)[SiH2]CS + hydrogen atom ([H])     4.118
Si-H  CC(=O)[SiH]CS + hydrogen atom ([H])          3.862
S-H   CC(=O)[SiH2]C[S] + hydrogen atom ([H])       3.713
C-Si  CC(=O)[SiH2] + [CH2]S                        3.470
C-C   methyl radical ([CH3]) + O=[C][SiH2]CS       3.327
C-S   [CH2][SiH2]C(C)=O + sulfanyl radical ([SH])  3.165
C-Si  acetyl radical (C[C]=O) + [SiH2]CS           3.157